## Isomers (calculated, gas phase, 298.15 K)

### C11H20O (±0.9 kJ/mol)

isomer,relative enthalpy (kJ/mol)
CC[C@@H]1CCC[C@H](CC(C)=O)C1,0
CC[C@@H]1CCC[C@@H](CC(C)=O)C1,7

### C7H10N2O (±1.9 kJ/mol)

isomer,relative enthalpy (kJ/mol)
CC(=O)CC(=N)CCC#N,0
N=C(CCN)c1ccco1,41
C#CCCC(=N)NC(C)=O,76
N#CC/C(=N\O)C1CCC1,195
N#CC/C(CC1CC1)=N\O,204

### C6H9FO2 (±0.8 kJ/mol)

isomer,relative enthalpy (kJ/mol)
CC(=O)C[C@@H](O)/C=C/F,0
CC(=O)C[C@@H](O)/C=C\F,1